Vibrations, computed (isolated molecules, harmonic):

CC(C)(C)c1cccc(/C=C/S(C)(=O)=O)c1, C13H18O2S:

Frequencies (harmonic, cm-1): 17, 35, 64, 67, 100, 127, 163, 212, 218, 231, 250, 274, 281, 317, 321, 323, 337, 350, 357, 387, 443, 457, 492, 511, 513, 536, 609, 617, 707, 708, 765, 798, 824, 840, 851, 907, 932, 947, 947, 956, 962, 976, 984, 998, 1010, 1016, 1048, 1054, 1114, 1136, 1173, 1192, 1214, 1246, 1246, 1253, 1308, 1318, 1343, 1352, 1356, 1376, 1401, 1402, 1431, 1461, 1463, 1470, 1488, 1490, 1494, 1507, 1514, 1521, 1528, 1625, 1651, 1672, 3029, 3030, 3034, 3060, 3105, 3106, 3108, 3112, 3116, 3118, 3162, 3164, 3176, 3179, 3187, 3195, 3204, 3209
Zero-point energy: 7.742 eV
Entropy at 298.15 K (vibrations below 60 cm^-1 counted as 60): 543.7 J/(mol K)
Rotational constants (GHz): 0.958, 0.201, 0.179

CC(C)(C)c1cccc(/C=C\S(C)(=O)=O)c1, C13H18O2S:

Frequencies (harmonic, cm-1): 27, 46, 58, 78, 122, 141, 182, 199, 230, 241, 246, 283, 300, 322, 325, 337, 343, 354, 386, 405, 441, 462, 493, 511, 532, 539, 603, 654, 692, 707, 719, 755, 811, 817, 858, 928, 940, 947, 958, 960, 968, 978, 980, 992, 998, 1016, 1049, 1056, 1116, 1144, 1164, 1192, 1196, 1243, 1246, 1249, 1306, 1331, 1351, 1356, 1367, 1398, 1403, 1403, 1432, 1456, 1462, 1463, 1488, 1493, 1498, 1512, 1515, 1521, 1529, 1622, 1651, 1660, 3024, 3029, 3033, 3060, 3100, 3105, 3108, 3111, 3113, 3120, 3139, 3164, 3177, 3179, 3194, 3195, 3213, 3214
Zero-point energy: 7.751 eV
Entropy at 298.15 K (vibrations below 60 cm^-1 counted as 60): 534.9 J/(mol K)
Rotational constants (GHz): 0.756, 0.332, 0.264

Oc1cc2ccc(Br)cc2o1, C8H5BrO2:

Frequencies (harmonic, cm-1): 90, 166, 177, 236, 276, 279, 334, 362, 434, 519, 532, 598, 665, 679, 697, 746, 769, 826, 850, 871, 915, 959, 989, 1071, 1138, 1156, 1212, 1221, 1261, 1302, 1367, 1409, 1461, 1501, 1627, 1656, 1710, 3198, 3216, 3226, 3284, 3828
Zero-point energy: 3.026 eV
Entropy at 298.15 K (vibrations below 60 cm^-1 counted as 60): 394.5 J/(mol K)
Rotational constants (GHz): 2.875, 0.352, 0.314

C[C@H](NC(=O)c1cccc2c1SCC2)c1cnc(Br)cn1, C15H14BrN3OS:

Frequencies (harmonic, cm-1): 15, 18, 27, 54, 78, 88, 100, 151, 154, 179, 211, 224, 250, 255, 264, 279, 304, 353, 363, 408, 422, 428, 477, 490, 508, 520, 525, 551, 576, 612, 638, 688, 701, 721, 741, 768, 797, 808, 823, 836, 875, 924, 938, 944, 952, 965, 999, 1003, 1014, 1039, 1044, 1064, 1114, 1126, 1132, 1152, 1159, 1178, 1185, 1193, 1216, 1252, 1262, 1297, 1301, 1313, 1314, 1318, 1350, 1362, 1412, 1415, 1446, 1478, 1488, 1490, 1496, 1498, 1510, 1555, 1567, 1606, 1618, 1636, 1714, 3031, 3047, 3068, 3092, 3100, 3131, 3135, 3141, 3179, 3198, 3201, 3201, 3215, 3568
Zero-point energy: 7.292 eV
Entropy at 298.15 K (vibrations below 60 cm^-1 counted as 60): 594.6 J/(mol K)
Rotational constants (GHz): 0.451, 0.095, 0.090

C=C/C=C(/OC(C)=O)C(=O)COC, C9H12O4:

Frequencies (harmonic, cm-1): 29, 62, 77, 95, 97, 108, 128, 147, 179, 191, 241, 243, 292, 319, 342, 371, 421, 489, 524, 582, 594, 654, 678, 736, 741, 906, 929, 940, 988, 1014, 1023, 1029, 1030, 1069, 1131, 1174, 1188, 1208, 1235, 1244, 1272, 1278, 1320, 1367, 1401, 1408, 1459, 1473, 1480, 1486, 1494, 1500, 1519, 1630, 1678, 1745, 1808, 3000, 3006, 3050, 3062, 3066, 3142, 3143, 3148, 3160, 3183, 3220, 3248
Zero-point energy: 5.405 eV
Entropy at 298.15 K (vibrations below 60 cm^-1 counted as 60): 505.3 J/(mol K)
Rotational constants (GHz): 1.180, 0.542, 0.446